Proton affinities (calculated, isolated molecules, 298.15 K, machine-learned potential, ±2 kJ/mol)

**O=S(=O)(O)Cc1ccco1**

ion formed: atom | proton affinity (kJ/mol)
- O=S(O)(=[OH+])Cc1ccco1: O | 784.7
- O=S(=O)([OH2+])Cc1ccco1: O | 729.3

**CC(=O)C=C(O)N(C)C**

- CC(=[OH+])C=C(O)N(C)C: O | 910.9
- CC(=O)C=C(O)[NH+](C)C: N | 879.1

**C=CN1CCC(Br)CC1**

- C=C[NH+]1CCC(Br)CC1: N | 924.8

**CCOC(=O)CC(C)C**

- CCOC(=[OH+])CC(C)C: O | 850.1
- CC[OH+]C(=O)CC(C)C: O | 771.7

**COC(C)(OC)OC(C)=O**

- COC(C)(OC)OC(C)=[OH+]: O | 881.5

**C=Cc1cccc(CCC(=O)O)c1**

- C=Cc1cccc(CCC(O)=[OH+])c1: O | 843.7

**CC(=O)CC1CO1 ((2-oxopropyl)oxirane)**

- CC(=[OH+])CC1CO1: O | 865.2

**COC(CC1CC1)=NCOC(C)=O**

- COC(CC1CC1)=[NH+]COC(C)=O: N | 977.1
- COC(CC1CC1)=NC[OH+]C(C)=O: O | 793.1

**OB(O)c1ccsn1**

- OB(O)c1ccs[nH+]1: N | 898.3

**N#CC(N)C(=O)NCC(F)(F)F**

- N#CC([NH3+])C(=O)NCC(F)(F)F: N | 848.0
- N#CC(N)C(=[OH+])NCC(F)(F)F: O | 843.4
- [NH+]#CC(N)C(=O)NCC(F)(F)F: N | 791.2